Conformers, computed (gas phase, atoms numbered as in the SMILES, hydrogens last, from a machine-learned potential, ±0.1 kcal/mol):

CN(CC(=O)O)[C@@H]1CCc2ncncc2O1

conformer: shape | energy above the lowest (kcal/mol)
1: C1-N2-C3-C4 -83°; N2-C3-C4-O5 161°; C3-C4-O6-H22 4°; C1-N2-C7-C8 58°; hydrogen bond O6-H···N2 1.98 Å | 0.00
2: C1-N2-C3-C4 135°; N2-C3-C4-O5 164°; C3-C4-O6-H22 5°; C1-N2-C7-C8 -174°; hydrogen bond O6-H···N2 1.98 Å | 0.09
3: C1-N2-C3-C4 -74°; N2-C3-C4-O5 1°; C3-C4-O6-H22 180°; C1-N2-C7-C8 57° | 0.33
4: C1-N2-C3-C4 -159°; N2-C3-C4-O5 -1°; C3-C4-O6-H22 -180°; C1-N2-C7-C8 62° | 0.43
5: C1-N2-C3-C4 -68°; N2-C3-C4-O5 70°; C3-C4-O6-H22 179°; C1-N2-C7-C8 -173° | 0.73

C=C[C@@H](C=O)S/C=C\[Si](C)(C)C

1: C1-C2-C3-C4 130°; C2-C3-C4-O5 18°; C2-C3-S6-C7 -60°; C3-S6-C7-C8 143°; C7-C8-Si9-C10 59° | 0.00
2: C1-C2-C3-C4 130°; C2-C3-C4-O5 18°; C2-C3-S6-C7 -60°; C3-S6-C7-C8 146°; C7-C8-Si9-C10 58° | 0.01
3: C1-C2-C3-C4 126°; C2-C3-C4-O5 -134°; C2-C3-S6-C7 178°; C3-S6-C7-C8 171°; C7-C8-Si9-C10 58° | 0.25
4: C1-C2-C3-C4 -139°; C2-C3-C4-O5 9°; C2-C3-S6-C7 -68°; C3-S6-C7-C8 -152°; C7-C8-Si9-C10 -178° | 0.44
5: C1-C2-C3-C4 -3°; C2-C3-C4-O5 23°; C2-C3-S6-C7 -63°; C3-S6-C7-C8 178°; C7-C8-Si9-C10 179° | 1.28

CN[C@@H]1C[C@@H](CN)c2ncnnc2[C@@H]1CSc1ccncc1

1: C1-N2-C3-C4 -66°; C4-C5-C6-N7 69°; C5-C6-N7-H33 82°; C13-C14-C15-S16 176°; C14-C15-S16-C17 91° | 0.00
2: C1-N2-C3-C4 -63°; C4-C5-C6-N7 -61°; C5-C6-N7-H33 -60°; C13-C14-C15-S16 -175°; C14-C15-S16-C17 -63° | 1.36
3: C1-N2-C3-C4 -163°; C4-C5-C6-N7 -159°; C5-C6-N7-H33 -71°; C13-C14-C15-S16 55°; C14-C15-S16-C17 -80° | 2.31
4: C1-N2-C3-C4 -67°; C4-C5-C6-N7 67°; C5-C6-N7-H33 -162°; C13-C14-C15-S16 -71°; C14-C15-S16-C17 65° | 2.46
5: C1-N2-C3-C4 -169°; C4-C5-C6-N7 -61°; C5-C6-N7-H33 80°; C13-C14-C15-S16 159°; C14-C15-S16-C17 -68° | 2.87

CN[C@@H]1C[C@H](CN)c2ncnnc2[C@@H]1CSc1ccncc1

1: C1-N2-C3-C4 -75°; C4-C5-C6-N7 -63°; C5-C6-N7-H33 169°; C13-C14-C15-S16 -77°; C14-C15-S16-C17 74° | 0.00
2: C1-N2-C3-C4 -75°; C4-C5-C6-N7 61°; C5-C6-N7-H33 76°; C13-C14-C15-S16 153°; C14-C15-S16-C17 -80° | 1.18
3: C1-N2-C3-C4 -170°; C4-C5-C6-N7 -69°; C5-C6-N7-H33 -62°; C13-C14-C15-S16 66°; C14-C15-S16-C17 -84° | 1.43
4: C1-N2-C3-C4 -71°; C4-C5-C6-N7 -63°; C5-C6-N7-H33 -172°; C13-C14-C15-S16 -53°; C14-C15-S16-C17 84° | 1.62
5: C1-N2-C3-C4 -169°; C4-C5-C6-N7 -69°; C5-C6-N7-H33 -63°; C13-C14-C15-S16 63°; C14-C15-S16-C17 61° | 1.99